## Heats of reaction (computed, isolated molecules, 298.15 K, from a machine-learned potential, ±0.03 eV)

reaction	reaction enthalpy (eV)
COC(=O)C(N)C(=O)NCC1CC1 + hydrogen, [H][H] = COC(=O)C(N)C(=O)NCC(C)C	-1.655
COC(=O)C(N)C(=O)NCC1CC1 + chlorine, ClCl = COC(=O)C(N)(Cl)C(=O)NCC1CC1 + hydrogen chloride, Cl	-1.164
COC(=O)C(N)C(=O)NCC=O + water, O = methanol, CO + NC(C(=O)O)C(=O)NCC=O	0.057
COC(=O)C(N)C(=O)NCC=O + methanol, CO = COC(=O)C(N)C(=O)NCC(O)OC	-0.597